Conformers, computed (isolated molecules, atoms numbered as in the SMILES, hydrogens last, ±0.4 kJ/mol)

**CC(C)CC(=O)/N=C\CCO**

conformer: shape | energy above the lowest (kJ/mol)
1: C1-C2-C4-C5 69°; C2-C4-C5-O6 15°; C4-C5-N7-C8 -118°; N7-C8-C9-C10 -105°; C8-C9-C10-O11 51°; hydrogen bond O11-H···O6 1.95 Å | 0.00
2: C1-C2-C4-C5 -64°; C2-C4-C5-O6 138°; C4-C5-N7-C8 132°; N7-C8-C9-C10 105°; C8-C9-C10-O11 -54°; hydrogen bond O11-H···O6 1.94 Å | 0.88
3: C1-C2-C4-C5 67°; C2-C4-C5-O6 17°; C4-C5-N7-C8 113°; N7-C8-C9-C10 96°; C8-C9-C10-O11 175° | 10.97
4: C1-C2-C4-C5 168°; C2-C4-C5-O6 -12°; C4-C5-N7-C8 107°; N7-C8-C9-C10 95°; C8-C9-C10-O11 172° | 11.95

**CC(=O)N[C@@H]1C(=O)NC(=O)[C@@H]1C(F)(F)F**

1: C1-C2-N4-C5 173°; C2-N4-C5-C6 -160°; C9-C11-C12-F13 -64° | 0.00
2: C1-C2-N4-C5 -177°; C2-N4-C5-C6 44°; C9-C11-C12-F13 -56° | 9.87
3: C1-C2-N4-C5 -9°; C2-N4-C5-C6 -156°; C9-C11-C12-F13 174° | 24.43
4: C1-C2-N4-C5 -17°; C2-N4-C5-C6 -82°; C9-C11-C12-F13 53° | 26.19
5: C1-C2-N4-C5 -15°; C2-N4-C5-C6 -86°; C9-C11-C12-F13 -55° | 29.20

**CC(=O)N[C@@H]1C(=O)NC(=O)[C@H]1C(F)(F)F**

1: C1-C2-N4-C5 -176°; C2-N4-C5-C6 53°; C9-C11-C12-F13 174° | 0.00
2: C1-C2-N4-C5 174°; C2-N4-C5-C6 -123°; C9-C11-C12-F13 -64° | 14.62
3: C1-C2-N4-C5 169°; C2-N4-C5-C6 -179°; C9-C11-C12-F13 -63° | 15.38
4: C1-C2-N4-C5 168°; C2-N4-C5-C6 -178°; C9-C11-C12-F13 175° | 15.61
5: C1-C2-N4-C5 -16°; C2-N4-C5-C6 -83°; C9-C11-C12-F13 -67° | 27.28

**O=C(O)[C@@H]1N[C@@H]1c1ccc(F)cc1**

1: O1-C2-O3-H14 178°; O1-C2-C4-N5 -179°; N5-C6-C7-C8 40°; hydrogen bond O3-H···N5 2.02 Å | 0.00
2: O1-C2-O3-H14 1°; O1-C2-C4-N5 7°; N5-C6-C7-C8 -3° | 4.95
3: O1-C2-O3-H14 -3°; O1-C2-C4-N5 -173°; N5-C6-C7-C8 42° | 6.05
4: O1-C2-O3-H14 -2°; O1-C2-C4-N5 -173°; N5-C6-C7-C8 8° | 7.01

**O=C(O)[C@@H]1N[C@H]1c1ccc(F)cc1**

1: O1-C2-O3-H14 0°; O1-C2-C4-N5 19°; N5-C6-C7-C8 12° | 0.00
2: O1-C2-O3-H14 175°; O1-C2-C4-N5 -176°; N5-C6-C7-C8 120°; hydrogen bond O3-H···N5 1.99 Å | 15.79
3: O1-C2-O3-H14 1°; O1-C2-C4-N5 -147°; N5-C6-C7-C8 134° | 23.37
4: O1-C2-O3-H14 0°; O1-C2-C4-N5 39°; N5-C6-C7-C8 -49° | 23.40

**CC(C)(C)[C@@]1(/C=N/O)NCCO1**

1: C1-C2-C5-C6 -179°; C2-C5-C6-N7 126°; C6-N7-O8-H23 179°; hydrogen bond N9-H···N7 2.12 Å | 0.00
2: C1-C2-C5-C6 52°; C2-C5-C6-N7 107°; C6-N7-O8-H23 -179° | 4.01
3: C1-C2-C5-C6 65°; C2-C5-C6-N7 -115°; C6-N7-O8-H23 -179° | 8.94